**Calculated electron affinities of radicals (gas phase, 298.15 K, ±2 kJ/mol)**

radical                              anion                                 electron affinity (kJ/mol)
COC=CC(=O)[CH]CO                     COC=CC(=O)[CH-]CO                     212.2
COC=CC(=O)CC[O]                      COC=CC(=O)CC[O-]                      235.0
Cn1nccc1N[O]                         Cn1nccc1N[O-]                         114.7
O=C([CH]Br)c1cccc(O)c1               O=C([CH-]Br)c1cccc(O)c1               235.7
[O]c1cccc(C(=O)CBr)c1                O=C(CBr)c1cccc([O-])c1                271.5
CSC1CCC[N]C1                         CSC1CCC[N-]C1                         101.4
[NH]CCc1cccc(C(=O)O)c1               [NH-]CCc1cccc(C(=O)O)c1               114.8
NCCc1cccc(C([O])=O)c1                NCCc1cccc(C(=O)[O-])c1                353.0
[CH2]C(=O)c1cc(O)cc([N+](=O)[O-])c1  [CH2-]C(=O)c1cc(O)cc([N+](=O)[O-])c1  250.6
CC(=O)c1cc([O])cc([N+](=O)[O-])c1    CC(=O)c1cc([O-])cc([N+](=O)[O-])c1    318.0
CCc1cc(C([NH])=O)nc(CC)n1            CCc1cc(C([NH-])=O)nc(CC)n1            305.0